**Enthalpies of isomers of C5H6O2 (computed, gas phase, 298.15 K, ±0.7 kJ/mol)**

isomer,relative enthalpy (kJ/mol)
C=C/C=C(\O)C=O,0
C=C/C=C(/O)C=O,13